## Calculated reaction enthalpies from bond strengths (gas phase, 298.15 K, bond dissociation enthalpies in kcal/mol, ±0.5 kcal/mol)

C#CCC(N)CBr + hydrogen fluoride, F → C#CCC(F)CBr + ammonia, N: ΔH 3.8 kcal/mol
  broken: C-N in C#CCC(N)CBr 85.1, F-H in hydrogen fluoride, F 136.3
  formed: C-F in C#CCC(F)CBr 110.4, N-H in ammonia, N 107.2

N#CCCC=C=O + ammonia, N → NCCC=C=O + hydrogen cyanide, C#N: ΔH 15.3 kcal/mol
  broken: C-C in N#CCCC=C=O 121.1, N-H in ammonia, N 107.2
  formed: C-N in NCCC=C=O 86.7, C-H in hydrogen cyanide, C#N 126.3

CC(C#N)C=O + hydrogen sulfide, S → methanethiol, CS + N#CCC=O: ΔH 6.3 kcal/mol
  broken: C-C in CC(C#N)C=O 78.1, S-H in hydrogen sulfide, S 90.9
  formed: C-S in methanethiol, CS 74.4, C-H in N#CCC=O 88.3